(Al2O3)2 clusters (±0.05 eV), computed

isomer: A, B, C, D, E, F, G
shape: round, flattened, flattened, long, long, long, flattened
neighbours per atom: 2.4, 2.8, 2.4, 2.4, 2.4, 2.6, 2.6
relative energy (eV): 0.0, 0.5, 2.4, 2.6, 2.7, 2.8, 2.9

Isomer A (Å):
10
Al4O6
Al      1.007     -0.372      0.455
O      -0.284     -2.358     -1.775
O      -1.745      0.035     -1.234
Al      1.086     -1.359     -2.032
Al     -0.284      0.885     -1.525
O       0.595      1.201     -0.086
Al     -1.187     -1.467     -0.621
O       0.679      0.150     -2.738
O       2.056     -1.191     -0.627
O      -0.368     -1.306      0.877

Neighbours:
Al: 4 with 3 O
O: 6 with 2 Al

Isomer B (Å):
10
Al4O6
Al     -0.174      1.743     -2.082
O       0.705      0.520     -2.900
O       0.361     -0.274     -0.167
O      -1.834     -0.159      1.062
O      -0.894     -2.144     -1.290
O      -0.234      2.505     -0.548
Al     -0.168     -0.656     -1.910
Al     -0.956     -1.383      0.244
O      -1.489      0.634     -1.671
Al     -0.959      1.016      0.072

Neighbours:
Al: 2 with 3 O, 2 with 4 O
O: 4 with 2 Al, 2 with 3 Al

Isomer C (Å):
10
Al4O6
O       1.173      0.846     -2.445
Al      1.959     -0.606     -2.911
O      -0.637     -0.673     -0.841
Al     -0.387     -0.207      1.129
O       0.703     -1.589      1.117
Al      0.665     -1.812     -0.549
Al      0.138      0.877     -1.116
O       1.712     -1.941     -1.862
O      -1.695     -0.236      2.267
O       0.114      1.357      0.495

Neighbours:
Al: 2 with 3 O, 1 with 2 O, 1 with 4 O
O: 4 with 2 Al, 1 with 3 Al, 1 with 1 Al


(GaP)4 clusters (±0.05 eV)

| isomer | shape | neighbours per atom | relative energy (eV) |
| --- | --- | --- | --- |
| A | compact | 3.8 | 0.0 |
| B | long | 2.8 | 0.1 |
| C | compact | 3.2 | 0.2 |
| D | compact | 3.5 | 0.3 |
| E | compact | 3.0 | 0.4 |
| F | compact | 3.0 | 0.4 |

Isomer A (Å):
atom,x,y,z
P,1.490,-1.656,-1.295
P,-1.594,-0.380,-1.503
Ga,0.012,-1.042,-3.322
Ga,-0.639,-2.051,0.117
P,3.407,-1.007,-0.748
Ga,1.804,-0.346,1.076
P,0.323,0.266,-0.951
Ga,2.445,0.662,-2.367

Neighbours:
Ga: 4 with 3 P
P: 2 with 4 Ga and 2 P, 2 with 2 Ga and 1 P

Isomer B (Å):
atom,x,y,z
P,-0.100,-2.151,1.161
P,0.520,-0.195,0.534
Ga,2.434,-1.151,1.442
Ga,1.213,-2.561,3.305
Ga,0.112,-0.125,3.131
P,1.879,-4.653,2.543
P,1.652,-3.477,0.762
Ga,4.017,-3.139,2.303

Neighbours:
Ga: 2 with 3 P, 2 with 1 P
P: 2 with 2 Ga and 2 P, 2 with 2 Ga and 1 P

Isomer C (Å):
P 0.629 0.777 -1.694
P -0.238 -0.080 0.023
Ga 0.283 -1.872 -1.838
Ga 2.159 -0.267 0.283
Ga 2.735 -0.598 -2.282
P 2.477 1.860 -1.125
P 3.656 1.477 -2.888
Ga 1.405 2.061 -3.891

Neighbours:
Ga: 2 with 2 P, 2 with 3 P
P: 2 with 2 Ga and 1 P, 1 with 4 Ga and 2 P, 1 with 2 Ga and 2 P


(MgS)8 clusters (±0.05 eV)

| isomer | shape | neighbours per atom | relative energy (eV) |
| --- | --- | --- | --- |
| A | compact | 3.0 | 0.0 |
| B | long | 3.5 | 0.1 |
| C | compact | 3.2 | 0.1 |
| D | compact | 3.0 | 0.7 |
| E | compact | 3.1 | 0.7 |
| F | compact | 3.5 | 0.8 |
| G | compact | 3.0 | 1.0 |

Isomer A (Å):
16
Mg8S8
Mg     -0.040     -0.499      3.125
Mg     -1.957      1.674      0.574
S       2.262      2.419     -0.317
Mg      0.438      3.188     -1.619
S      -2.483     -0.245     -0.800
Mg      1.500      1.664      1.769
S       0.434      1.542     -3.393
Mg      1.736      0.504     -1.695
S      -0.772      1.692      2.598
Mg     -0.755     -1.703     -0.172
S      -1.851      3.373     -1.086
S      -0.413     -2.549      2.023
Mg      1.810     -1.881      1.339
Mg     -1.683      1.333     -2.377
S       2.357     -0.227      2.928
S       1.515     -1.728     -1.007

Neighbours:
Mg: 8 with 3 S
S: 8 with 3 Mg

Isomer B (Å):
S 2.781 -1.856 -2.110
S -1.726 -0.387 4.049
S 2.036 -0.099 1.098
S -4.134 -0.423 1.129
Mg 0.743 1.468 -0.460
S 2.593 1.923 -1.986
Mg -2.841 1.036 2.497
Mg -2.691 -1.819 2.410
Mg 0.903 -1.686 -0.562
S -0.896 -2.263 0.932
Mg 3.431 0.029 -0.808
Mg -0.062 -0.246 2.270
Mg -2.072 -0.273 -0.168
Mg 1.613 0.012 -3.017
S -1.104 1.755 1.060
S -0.523 -0.129 -2.007

Neighbours:
Mg: 4 with 4 S, 4 with 3 S
S: 4 with 3 Mg, 4 with 4 Mg

Isomer C (Å):
atom,x,y,z
Mg,3.102,-0.207,-0.053
S,1.960,1.874,-0.080
Mg,-0.369,1.440,0.248
S,-2.554,2.525,0.370
Mg,-3.239,0.243,0.304
S,-1.241,-0.798,-0.447
Mg,0.307,-2.532,-0.090
S,2.606,-2.461,-0.551
S,3.707,-0.396,2.317
Mg,2.050,1.263,2.229
S,-0.179,1.042,2.941
Mg,-2.428,1.718,2.593
S,-3.527,-0.397,2.564
Mg,-1.215,-1.128,2.258
S,0.195,-3.061,2.238
Mg,2.429,-2.336,1.894

Neighbours:
Mg: 6 with 3 S, 2 with 4 S
S: 6 with 3 Mg, 2 with 4 Mg


(MgZn)6 clusters (machine-learned potential, ±0.05 eV)

isomer  shape    neighbours per atom  relative energy (eV)
A       compact  4.8                  0.0
B       compact  4.5                  0.0
C       compact  4.8                  0.1

Isomer A (Å):
atom,x,y,z
Mg,-1.647,-0.928,-2.319
Mg,0.798,-0.435,1.821
Zn,-1.270,-1.610,0.333
Mg,-0.479,1.875,-1.836
Mg,-0.736,2.349,1.201
Zn,-1.890,0.045,2.161
Zn,-2.469,0.773,-0.288
Mg,0.842,-3.255,0.041
Zn,1.549,1.517,0.030
Zn,3.546,-3.110,-0.013
Mg,3.579,-0.404,-0.128
Zn,0.720,-0.593,-1.053

Neighbours:
Mg: 3 with 1 Mg and 3 Zn, 2 with 2 Mg and 3 Zn, 1 with 3 Mg and 4 Zn
Zn: 1 with 3 Mg and 3 Zn, 1 with 2 Mg and 2 Zn, 1 with 3 Mg and 2 Zn, 1 with 4 Mg and 1 Zn, 1 with 2 Mg, 1 with 5 Mg and 2 Zn

Isomer B (Å):
atom,x,y,z
Mg,-5.852,-3.203,3.032
Mg,-4.109,-1.037,1.520
Zn,-2.366,-3.951,-0.681
Zn,-1.604,-1.487,2.573
Mg,-0.647,-3.855,1.475
Mg,-3.052,-5.761,1.297
Mg,-1.471,-1.381,-0.125
Zn,-4.695,-3.642,0.666
Zn,-3.063,-0.950,4.667
Zn,-5.405,-1.678,5.283
Mg,-4.152,-1.937,-1.372
Zn,-3.101,-3.513,2.810

Neighbours:
Mg: 2 with 1 Mg and 3 Zn, 1 with 3 Mg and 3 Zn, 1 with 2 Mg and 3 Zn, 1 with 3 Mg and 2 Zn, 1 with 2 Mg and 2 Zn
Zn: 2 with 4 Mg and 2 Zn, 1 with 4 Mg and 1 Zn, 1 with 3 Mg and 2 Zn, 1 with 2 Zn, 1 with 1 Mg and 1 Zn

Isomer C (Å):
Mg (-2.09, 1.96, -1.05); Mg (-1.00, -1.26, -1.15); Zn (0.64, -1.75, 1.05); Mg (1.70, -1.23, -2.86); Mg (-1.62, -0.59, 1.99); Zn (-3.46, 1.24, 1.18); Zn (0.27, 0.95, -2.16); Mg (0.97, -3.51, -1.00); Zn (0.33, 0.81, 0.36); Zn (2.94, -1.63, -0.43); Mg (2.81, 1.05, -1.09); Zn (2.48, 0.04, 1.50)

Neighbours:
Mg: 2 with 1 Mg and 3 Zn, 1 with 4 Mg and 3 Zn, 1 with 3 Mg and 2 Zn, 1 with 2 Mg and 2 Zn, 1 with 1 Mg and 4 Zn
Zn: 1 with 3 Mg and 3 Zn, 1 with 2 Mg, 1 with 4 Mg and 1 Zn, 1 with 4 Mg and 3 Zn, 1 with 3 Mg and 2 Zn, 1 with 1 Mg and 3 Zn


(NaH)8 clusters (±0.5 kcal/mol)

isomer  shape    neighbours per atom  relative energy (kcal/mol)
A       long     3.1                  0
B       compact  3.0                  1
C       compact  3.0                  1
D       compact  3.0                  4
E       compact  2.6                  6
F       compact  2.8                  12
G       long     2.8                  13

Isomer A (Å):
Na (-2.49, -1.37, 2.13); Na (-2.44, 0.86, -0.08); Na (-0.38, -1.50, -0.02); Na (-3.14, -0.12, -3.09); H (-3.89, 1.57, -1.55); H (-1.81, -2.96, 0.78); H (-1.00, 0.07, 1.40); H (-4.69, 0.58, -4.50); Na (-5.51, 0.03, -0.67); Na (-6.16, -0.79, -3.62); Na (-3.31, -2.34, -0.74); Na (-5.39, 2.06, -3.04); H (-4.07, -0.67, 0.81); H (-4.76, -1.66, -2.21); H (-6.92, 0.72, -2.22); H (-1.68, -0.82, -1.62)

Neighbours:
H: 5 with 3 Na, 2 with 4 Na, 1 with 2 Na
Na: 7 with 3 H, 1 with 4 H

Isomer B (Å):
16
H8Na8
H      -0.412     -1.487      3.445
H       1.045      0.101     -1.514
H      -0.743     -2.676      0.514
H       0.474      2.181      2.552
H       2.947      2.256     -0.182
H      -0.007      3.429     -0.322
H      -1.991      0.237      0.603
H       2.257     -0.982      1.811
Na     -1.957     -1.443      1.952
Na      0.920      0.206      3.193
Na      1.225      2.246     -1.628
Na     -0.655     -0.941     -0.787
Na      2.680      0.115      0.042
Na     -1.163      2.151      0.998
Na      1.670      3.327      1.173
Na      0.849     -2.607      1.959

Neighbours:
H: 8 with 3 Na
Na: 8 with 3 H

Isomer C (Å):
Na (3.42, 0.62, 2.23); Na (2.47, -2.77, -0.67); Na (4.02, 0.45, -0.76); Na (1.95, -2.78, 2.53); H (0.63, -2.16, 0.21); H (2.34, 1.20, 0.35); H (3.55, -3.35, 1.22); H (-1.23, -0.34, 2.03); Na (0.57, 0.07, 0.81); Na (5.15, -2.06, 0.62); Na (-1.10, -2.47, 1.49); Na (-0.14, -0.87, 3.83); H (1.89, -0.55, 3.12); H (5.18, 0.02, 1.16); H (-0.09, -3.01, 3.33); H (4.13, -1.60, -1.38)

Neighbours:
H: 8 with 3 Na
Na: 8 with 3 H


(NaK)8 clusters (from a machine-learned potential, ±0.05 eV)

isomer	shape	neighbours per atom	relative energy (eV)
A	round	6.1	0.0
B	round	6.8	0.0

Isomer A (Å):
K (0.44, 0.44, -0.37); Na (-3.10, 1.67, -2.01); Na (3.19, 3.35, 0.85); Na (0.51, 2.62, 3.02); Na (3.06, 2.44, -2.67); K (-3.29, 2.01, 1.92); Na (-1.82, -1.42, -3.33); Na (2.96, -2.53, 0.53); K (-0.46, 4.63, -0.51); K (2.37, -1.63, -3.52); K (-0.59, -1.39, 3.36); Na (-3.17, -1.44, 0.02); K (-0.21, 1.84, -4.85); Na (3.14, 0.27, 2.86); K (5.53, 0.39, -0.31); K (-0.36, -4.19, -0.92)

Neighbours:
K: 4 with 2 K and 3 Na, 1 with 6 K and 8 Na, 1 with 3 K and 3 Na, 1 with 4 K and 3 Na, 1 with 1 K and 4 Na
Na: 4 with 4 K and 2 Na, 2 with 3 K and 3 Na, 2 with 4 K and 1 Na

Isomer B (Å):
16
K8Na8
Na      6.334     -2.293     -4.685
Na      4.330     -3.993     -7.098
K       4.759      2.259     -9.154
K       4.473      4.167     -4.739
K       0.187     -3.082     -6.972
Na      3.304     -1.767     -9.670
K       2.988     -3.997     -3.351
K       0.798      4.151     -7.132
Na      6.800      1.099     -5.613
K       4.342      0.327     -2.085
Na      0.407     -0.985     -3.251
K       3.030     -0.085     -6.082
Na      6.496     -1.335     -8.166
Na     -1.036      0.789     -5.949
Na      1.068      2.487     -3.484
K       0.184      0.656     -9.748

Neighbours:
K: 3 with 4 K and 2 Na, 2 with 3 K and 4 Na, 1 with 4 K and 3 Na, 1 with 3 K and 3 Na, 1 with 7 K and 8 Na
Na: 5 with 4 K and 2 Na, 2 with 3 K and 3 Na, 1 with 2 K and 4 Na